Calculated bond strengths (isolated molecules, 298.15 K, machine-learned potential, ±0.02 eV)

OCC(Cl)CCl

bond,radicals formed,bond dissociation enthalpy (eV)
O-H,[O]CC(Cl)CCl + [H],4.649
C-H,OCC(Cl)[CH]Cl + [H],4.240
C-H,OC[C](Cl)CCl + [H],4.222
C-H,O[CH]C(Cl)CCl + [H],4.132
C-O,[OH] + [CH2]C(Cl)CCl,4.130
C-C,OC[CH]Cl + [CH2]Cl,3.819
C-C,[CH2]O + Cl[CH]CCl,3.735
C-Cl,OC[CH]CCl + [Cl],3.686
C-Cl,[CH2]C(Cl)CO + [Cl],3.618

CC(=O)OC(F)Cl

bond,radicals formed,bond dissociation enthalpy (eV)
C-F,CC(=O)O[CH]Cl + [F],4.964
C-H,CC(=O)O[C](F)Cl + [H],4.394
C-H,[CH2]C(=O)OC(F)Cl + [H],4.276
C-O,C[C]=O + [O]C(F)Cl,4.245
C-C,[CH3] + O=[C]OC(F)Cl,4.149
C-O,CC([O])=O + F[CH]Cl,3.946
C-Cl,CC(=O)O[CH]F + [Cl],3.685

C#Cc1cccc2ccc(CC)cc12

bond,radicals formed,bond dissociation enthalpy (eV)
C-C,[C]#C + CCc1ccc2ccc[c]c2c1,6.100
C-H,[C]#Cc1cccc2ccc(CC)cc12 + [H],5.565
C-H,C#Cc1[c]ccc2ccc(CC)cc12 + [H],4.938
C-H,C#Cc1cccc2ccc(CC)[c]c12 + [H],4.929
C-H,C#Cc1cc[c]c2ccc(CC)cc12 + [H],4.908
C-H,C#Cc1c[c]cc2ccc(CC)cc12 + [H],4.903
C-H,C#Cc1cccc2[c]cc(CC)cc12 + [H],4.901
C-H,C#Cc1cccc2c[c]c(CC)cc12 + [H],4.881
C-C,C#Cc1cccc2cc[c]cc12 + [CH2]C,4.452
C-H,C#Cc1cccc2ccc(C[CH2])cc12 + [H],4.405
C-H,C#Cc1cccc2ccc([CH]C)cc12 + [H],3.742
C-C,C#Cc1cccc2ccc([CH2])cc12 + [CH3],3.321

Nc1nonc1Cc1nc2ncc3c(c2o1)CCCC3

bond,radicals formed,bond dissociation enthalpy (eV)
C-N,[NH2] + [c]1nonc1Cc1nc2ncc3c(c2o1)CCCC3,5.057
C-H,Nc1nonc1Cc1nc2n[c]c3c(c2o1)CCCC3 + [H],4.696
C-C,[CH2]c1nonc1N + [c]1nc2ncc3c(c2o1)CCCC3,4.548
C-C,Nc1[c]non1 + [CH2]c1nc2ncc3c(c2o1)CCCC3,4.446
N-H,[NH]c1nonc1Cc1nc2ncc3c(c2o1)CCCC3 + [H],4.323
C-H,Nc1nonc1Cc1nc2ncc3c(c2o1)CC[CH]C3 + [H],4.300
C-H,Nc1nonc1Cc1nc2ncc3c(c2o1)C[CH]CC3 + [H],4.292
C-H,Nc1nonc1Cc1nc2ncc3c(c2o1)[CH]CCC3 + [H],3.757
C-H,Nc1nonc1Cc1nc2ncc3c(c2o1)CCC[CH]3 + [H],3.734
C-H,Nc1nonc1[CH]c1nc2ncc3c(c2o1)CCCC3 + [H],3.524

CSC(O)C(C)O

bond,radicals formed,bond dissociation enthalpy (eV)
O-H,CSC(O)C(C)[O] + [H],4.658
O-H,CSC([O])C(C)O + [H],4.504
C-H,[CH2]C(O)C(O)SC + [H],4.454
C-O,C[CH]C(O)SC + [OH],4.171
C-H,[CH2]SC(O)C(C)O + [H],4.108
C-H,CS[C](O)C(C)O + [H],4.083
C-H,CSC(O)[C](C)O + [H],4.076
C-O,CS[CH]C(C)O + [OH],3.976
C-C,CSC(O)[CH]O + [CH3],3.788
C-C,CS[CH]O + C[CH]O,3.593
C-S,[CH3] + CC(O)C(O)[S],3.266
C-S,C[S] + CC(O)[CH]O,3.145

NCc1ccc(CN)[nH]1

bond,radicals formed,bond dissociation enthalpy (eV)
C-H,NCc1[c]cc(CN)[nH]1 + [H],5.163
C-C,[CH2]N + NCc1cc[c][nH]1,4.501
N-H,[NH]Cc1ccc(CN)[nH]1 + [H],4.354
N-H,NCC1=CC=C(CN)[N]1 + [H],3.986
C-H,N[CH]c1ccc(CN)[nH]1 + [H],3.565
C-N,[NH2] + [CH2]c1ccc(CN)[nH]1,3.088